## Calculated conformers of COC[C@@H](C)[C@@](C(N)=O)(C(=O)Nc1nccnn1)C(C)(C)O (isolated molecules, atoms numbered as in the SMILES, hydrogens last, from a machine-learned potential, ±0.004 eV)

conformer: shape | ΔE (eV)
- 1: C1-O2-C3-C4 -169°; O2-C3-C4-C5 -52°; C3-C4-C6-C7 161°; C4-C6-C7-N8 132°; C6-C7-N8-H32 14°; hydrogen bond N8-H···O11 1.83 Å; hydrogen bond N12-H···O2 1.66 Å | 0.000
- 2: C1-O2-C3-C4 180°; O2-C3-C4-C5 63°; C3-C4-C6-C7 164°; C4-C6-C7-N8 137°; C6-C7-N8-H32 -175°; hydrogen bond N8-H···O11 1.81 Å; hydrogen bond N12-H···O22 1.81 Å | 0.123
- 3: C1-O2-C3-C4 178°; O2-C3-C4-C5 64°; C3-C4-C6-C7 71°; C4-C6-C7-N8 159°; C6-C7-N8-H32 168°; hydrogen bond N8-H···O22 2.09 Å; hydrogen bond O22-H···O11 1.92 Å | 0.232
- 4: C1-O2-C3-C4 -165°; O2-C3-C4-C5 -77°; C3-C4-C6-C7 -103°; C4-C6-C7-N8 66°; C6-C7-N8-H32 -16°; hydrogen bond N8-H···O2 1.86 Å | 0.259
- 5: C1-O2-C3-C4 -177°; O2-C3-C4-C5 143°; C3-C4-C6-C7 164°; C4-C6-C7-N8 171°; C6-C7-N8-H32 169°; hydrogen bond N8-H···O22 1.90 Å | 0.260